**Bonds broken and formed (calculated, isolated molecules, 298.15 K, bond dissociation enthalpies in kJ/mol, from a machine-learned potential, ±2 kJ/mol)**

COC(=O)C(C)CCF + OO (hydrogen peroxide) → COC(=O)C(O)CCF + CO (methanol)
Broken: C-C in COC(=O)C(C)CCF 350.9, O-O in OO (hydrogen peroxide) 209.5
Formed: C-O in COC(=O)C(O)CCF 380.6, C-O in CO (methanol) 384.1
ΔH = 560.4 - 764.7 = -204.3 kJ/mol